# Conformers (computed, gas phase, atoms numbered as in the SMILES, hydrogens last, machine-learned potential, ±0.4 kJ/mol)

## CS(=O)(=O)c1nsnc1/C=C/CCc1cncc([N+](=O)[O-])c1

conformer,shape,energy above the lowest (kJ/mol)
1,C1-S2-C5-N6 -1°; N8-C9-C10-C11 16°; C10-C11-C12-C13 -105°; C11-C12-C13-C14 55°; C12-C13-C14-C15 -113°,0.00
2,C1-S2-C5-N6 -5°; N8-C9-C10-C11 -23°; C10-C11-C12-C13 -1°; C11-C12-C13-C14 66°; C12-C13-C14-C15 -172°,4.84
3,C1-S2-C5-N6 -79°; N8-C9-C10-C11 11°; C10-C11-C12-C13 -20°; C11-C12-C13-C14 -64°; C12-C13-C14-C15 112°,5.46
4,C1-S2-C5-N6 22°; N8-C9-C10-C11 5°; C10-C11-C12-C13 18°; C11-C12-C13-C14 68°; C12-C13-C14-C15 -114°,6.89

## O=[N+]([O-])C1CCNCC1

conformer,shape,energy above the lowest (kJ/mol)
1,O1-N2-C4-C5 -62°; N2 on C4 equatorial,0.00
2,O1-N2-C4-C5 -120°; N2 on C4 equatorial,1.72
3,O1-N2-C4-C5 -62°; N2 on C4 axial,6.54
4,O1-N2-C4-C5 -117°; N2 on C4 axial,11.19
5,O1-N2-C4-C5 -61°,24.78